## Calculated proton affinities (gas phase, 298.15 K, from a machine-learned potential, ±0.02 eV)

### COC(C)CCSC

| ion formed | atom | proton affinity (eV) |
| --- | --- | --- |
| C[OH+]C(C)CCSC | O | 9.260 |
| COC(C)CC[SH+]C | S | 9.225 |

### COC(C)CC[N+](=O)[O-]

| ion formed | atom | proton affinity (eV) |
| --- | --- | --- |
| C[OH+]C(C)CC[N+](=O)[O-] | O | 8.879 |

### COCCC(C)C(=O)OC

| ion formed | atom | proton affinity (eV) |
| --- | --- | --- |
| COCCC(C)C(=[OH+])OC | O | 9.506 |
| COC(=O)C(C)CC[OH+]C | O | 9.480 |

### COCCC(C)C1CC1

| ion formed | atom | proton affinity (eV) |
| --- | --- | --- |
| C[OH+]CCC(C)C1CC1 | O | 8.881 |

### COCCC(C)CN

| ion formed | atom | proton affinity (eV) |
| --- | --- | --- |
| COCCC(C)C[NH3+] | N | 10.185 |

### COCCC(C)Cl

| ion formed | atom | proton affinity (eV) |
| --- | --- | --- |
| C[OH+]CCC(C)Cl | O | 8.690 |

### COCCC(C)N(C)C

| ion formed | atom | proton affinity (eV) |
| --- | --- | --- |
| COCCC(C)[NH+](C)C | N | 10.451 |

### COCCC(C)N=[N+]=[N-]

| ion formed | atom | proton affinity (eV) |
| --- | --- | --- |
| C[OH+]CCC(C)N=[N+]=[N-] | O | 9.060 |